Electron affinities of radicals, computed (isolated molecules, 298.15 K, from a machine-learned potential, ±0.5 kcal/mol)

radical: anion | electron affinity (kcal/mol)
NCC1CC[N]CC1N: NCC1CC[N-]CC1N | 23.5
[NH]CC1CCNCC1N: [NH-]CC1CCNCC1N | 26.5
[NH]C1CNCCC1CN: [NH-]C1CNCCC1CN | 31.1
[NH]COCO: [NH-]COCO | 42.0
[O]OCC=C[N+](=O)[O-]: O=[N+]([O-])C=CCO[O-] | 47.4
N[CH]C(=O)C(=O)O: N[CH-]C(=O)C(=O)O | 47.5
NCOC[O]: NCOC[O-] | 57.2
CC(N)(C#N)[CH]C(=O)O: CC(N)(C#N)[CH-]C(=O)O | 58.4
[S]CC(=S)OCCl: S=C(C[S-])OCCl | 63.0
[C]#Cc1ncccn1: [C-]#Cc1ncccn1 | 80.3
CC(Cl)CC([O])=O: CC(Cl)CC(=O)[O-] | 87.2
CC(N)(C#N)CC([O])=O: CC(N)(C#N)CC(=O)[O-] | 94.1
[O]P(=O)(O)CC=O: O=CCP(=O)([O-])O | 106.2